Addition of hydrogen cyanide to the carbonyl group with C#N by substituent, calculated (gas phase, 298.15 K, ±3 kJ/mol):

substituent: molecule, product, reaction enthalpy (kJ/mol)
- acetamido: CC(=O)NCC(C#N)CC=O, CC(=O)NCC(C#N)CC(O)C#N, -63
- H: CC(C#N)CC=O, CC(C#N)CC(O)C#N, -57
- 4-methylphenyl: Cc1ccc(CC(C#N)CC=O)cc1, Cc1ccc(CC(C#N)CC(O)C#N)cc1, -55
- phenyl: N#CC(CC=O)Cc1ccccc1, N#CC(O)CC(C#N)Cc1ccccc1, -55
- chloro: N#CC(CCl)CC=O, N#CC(O)CC(C#N)CCl, -53
- methoxycarbonyl: COC(=O)CC(C#N)CC=O, COC(=O)CC(C#N)CC(O)C#N, -52
- tert-butyl: CC(C)(C)CC(C#N)CC=O, CC(C)(C)CC(C#N)CC(O)C#N, -48

- carboxy: O=C(O)CC(=O)Cc1cccs1, N#CC(O)(CC(=O)O)Cc1cccs1, -57
- chloro: O=C(CCl)Cc1cccs1, N#CC(O)(CCl)Cc1cccs1, -55
- cyclopropyl: O=C(Cc1cccs1)CC1CC1, N#CC(O)(Cc1cccs1)CC1CC1, -54
- trifluoromethoxy: O=C(COC(F)(F)F)Cc1cccs1, N#CC(O)(COC(F)(F)F)Cc1cccs1, -54
- 4-aminophenyl: Nc1ccc(CC(=O)Cc2cccs2)cc1, N#CC(O)(Cc1ccc(N)cc1)Cc1cccs1, -53
- H: 2-(2-oxopropyl)thiophene (CC(=O)Cc1cccs1), CC(O)(C#N)Cc1cccs1, -53
- methylthio: CSCC(=O)Cc1cccs1, CSCC(O)(C#N)Cc1cccs1, -52
- trimethylsilyl: C[Si](C)(C)CC(=O)Cc1cccs1, C[Si](C)(C)CC(O)(C#N)Cc1cccs1, -40